Reaction enthalpies from bond strengths (computed, isolated molecules, 298.15 K, bond dissociation enthalpies in kJ/mol, from a machine-learned potential, ±1.9 kJ/mol):

COC(C)OC + chlorine (ClCl) → COC(C)(Cl)OC + hydrogen chloride (Cl)
Broken: C-H in COC(C)OC 401.8, Cl-Cl in chlorine (ClCl) 242.0
Formed: C-Cl in COC(C)(Cl)OC 358.2, H-Cl in hydrogen chloride (Cl) 431.1
ΔH = 643.8 - 789.3 = -145.5 kJ/mol